# Geometry, calculated (gas phase, Å, at the energy minimum)

37
C15H16N4O2
H -3.65 -0.44 -0.79
N -0.12 0.62 0.72
C -2.67 -4.38 -3.31
C 4.67 4.43 1.65
C 0.20 -1.74 -0.79
C 2.76 3.31 1.54
H 0.32 -2.65 -1.36
H 5.71 4.63 1.45
H 3.91 6.07 2.88
O 3.32 1.00 -0.05
C 2.51 4.43 2.30
C 3.74 5.14 2.37
H -1.78 -4.47 -3.93
H -2.58 -0.34 2.05
H 0.93 2.33 1.48
C 2.21 1.21 0.42
C -2.53 -0.03 1.01
C -1.13 -0.21 0.49
O -1.53 -4.57 -1.21
C -2.36 -2.09 -0.30
H -3.21 -2.12 -2.24
H -4.24 -1.38 0.59
C 1.27 -0.87 -0.57
H 1.57 4.69 2.75
N -2.70 -2.68 -1.57
N 4.06 3.31 1.15
C -2.24 -3.91 -1.94
C -1.02 -1.38 -0.25
C -3.34 -0.98 0.11
H -3.39 -3.72 -3.79
H 4.44 2.58 0.58
H -3.10 -5.38 -3.20
H 2.26 -1.06 -0.96
N 1.89 2.29 1.17
H -2.35 -2.90 0.43
C 1.06 0.28 0.18
H -2.87 1.00 0.96
SMILES: CC(=O)N[C@@H]1CCc2nc(C(=O)Nc3ccc[nH]3)ccc21

18
C7H8ClNO
C -1.19 0.31 0.63
H 1.77 -0.82 -0.07
C -1.13 2.54 1.50
N 0.12 2.74 1.05
C 0.68 1.74 0.40
H 0.01 -3.60 -1.44
H 1.61 -3.05 -0.88
H -1.58 3.37 2.03
C -1.82 1.35 1.32
H -2.82 1.23 1.70
H -1.68 -0.63 0.46
H 1.12 -0.21 -1.59
O 0.03 -1.72 -0.70
C 0.10 0.49 0.15
Cl 2.30 2.02 -0.18
C 0.84 -0.58 -0.59
H 0.95 -2.44 -2.41
C 0.69 -2.75 -1.39
SMILES: COCc1cccnc1Cl

22
C8H10O4
O -0.90 1.97 2.62
H 1.12 -0.10 -2.68
H -0.64 -3.80 0.53
C 2.03 0.30 -2.23
H 1.31 2.18 1.42
H -0.87 -3.38 -1.17
C -0.42 -3.06 -0.24
C 0.87 1.22 -0.43
C 0.77 1.30 1.07
H 1.23 0.42 1.52
O -2.94 0.68 1.62
H -2.74 1.22 2.39
C -1.34 -0.67 0.47
C -0.65 1.39 1.59
H -1.94 1.26 -0.08
H 2.24 1.28 -2.66
C -0.91 -1.75 0.15
H 0.66 -3.03 -0.37
C -1.78 0.69 0.84
O 1.87 0.41 -0.81
O 0.18 1.84 -1.19
H 2.86 -0.37 -2.38
SMILES: CC#C[C@@H](O)C(=O)CC(=O)OC

41
C15H22N2O2
H -1.11 -3.18 -1.62
C 0.58 3.65 0.64
H 2.61 0.22 0.74
N -0.08 -2.37 1.46
H -0.13 3.58 1.45
H 2.73 1.94 0.42
H 1.58 3.62 1.07
H 0.98 2.75 -1.27
H 1.70 -1.43 -0.04
H -1.26 1.06 -1.90
C -0.03 0.84 1.42
H 1.27 -1.36 -2.47
O 0.99 -2.07 -1.88
H -3.01 0.47 -0.36
H -1.38 -0.68 -1.97
C -0.17 -2.34 0.12
H -0.66 2.59 -0.73
C 0.72 1.12 0.13
H -2.62 -4.62 -0.23
H -2.09 0.62 2.02
H -2.14 -0.91 0.26
H 0.46 4.62 0.17
H 0.26 1.54 2.21
C 2.25 1.02 0.10
H 0.22 -0.16 1.78
C 2.51 0.73 -1.39
C -0.92 -3.18 2.10
C -1.11 0.15 -1.32
H 2.92 1.58 -1.92
C -1.89 -3.97 0.23
C -1.07 -3.17 -0.55
H -0.83 -3.20 3.18
H -1.79 2.00 1.00
H 3.18 -0.12 -1.53
C -1.53 0.95 1.14
N -1.84 -3.98 1.56
O 1.23 0.43 -2.00
C 0.37 2.54 -0.39
C -2.01 0.13 -0.06
C 0.35 0.06 -0.93
C 0.78 -1.44 -0.63
SMILES: CC[C@@]12CCCC[C@@]1([C@H](O)c1ccncn1)OCC2

41
C15H22N2O2
H 0.16 1.62 2.85
C -2.89 2.16 1.17
H 1.39 2.82 2.49
H 0.10 0.72 -2.93
C 1.11 -0.36 1.17
H -3.83 1.86 1.63
C 0.37 -2.37 -0.96
H -2.55 0.16 0.49
H -1.24 -1.02 -1.27
H 0.86 2.69 0.08
H -3.13 2.63 0.22
C 1.32 -4.41 -0.60
H 1.42 -5.26 0.05
C 1.85 0.84 1.75
O -1.35 -1.82 0.61
H -0.92 -2.66 0.85
H -0.53 3.21 1.00
N 2.00 -4.43 -1.74
C -1.99 0.95 0.99
H 1.82 -1.12 0.86
C 0.30 1.23 -1.99
C -1.00 1.60 -1.26
H -1.85 1.04 -1.65
H -1.73 0.54 1.97
N 0.51 -3.43 -0.18
C -0.71 1.22 0.20
C -0.57 -1.29 -0.44
H 2.57 1.21 1.02
H 2.39 -3.37 -3.46
C 0.12 2.36 0.82
H 2.40 0.53 2.63
C 1.03 -2.29 -2.18
H 0.92 2.10 -2.20
O 1.04 0.38 -1.11
H 0.93 -1.44 -2.83
C 0.87 1.96 2.08
H 0.48 -0.80 1.94
H -2.45 2.92 1.82
H -1.23 2.66 -1.36
C 0.21 -0.02 -0.01
C 1.84 -3.36 -2.52
SMILES: CC[C@@]12CCCC[C@]1([C@H](O)c1ccncn1)OCC2

22
C8H13N
C 0.44 0.68 0.02
C 1.00 2.02 -0.47
H 0.44 2.35 -1.35
H -2.14 -1.08 -1.14
H 2.31 -0.41 3.07
C 0.56 -0.39 -1.08
H 0.07 0.02 -1.98
C -1.05 0.83 0.39
H -0.09 -2.40 -1.51
C -0.13 -1.69 -0.68
N -1.71 -0.40 0.76
C 1.19 0.25 1.21
H 0.91 2.78 0.31
H 0.41 -2.14 0.16
H -1.31 -0.74 1.63
H -1.56 1.24 -0.48
H -2.05 -2.33 0.08
C 1.78 -0.10 2.20
H -1.15 1.55 1.21
H 1.61 -0.55 -1.32
C -1.57 -1.42 -0.27
H 2.05 1.92 -0.74
SMILES: C#C[C@@]1(C)CCCNC1